Computed proton affinities (isolated molecules, 298.15 K, machine-learned potential, ±0.5 kcal/mol):

CS(=O)(=O)C1CCC(=O)C(N)C1

| ion formed | atom | proton affinity (kcal/mol) |
| --- | --- | --- |
| CS(=O)(=O)C1CCC(=O)C([NH3+])C1 | N | 225.8 |
| CS(=O)(=O)C1CCC(=[OH+])C(N)C1 | O | 207.2 |
| CS(=O)(=[OH+])C1CCC(=O)C(N)C1 | O | 193.5 |

O=C(O)CC(CCC(F)(F)F)c1ccccc1

| ion formed | atom | proton affinity (kcal/mol) |
| --- | --- | --- |
| OC(=[OH+])CC(CCC(F)(F)F)c1ccccc1 | O | 200.1 |

C=CC=CC(=C)CO

| ion formed | atom | proton affinity (kcal/mol) |
| --- | --- | --- |
| C=CC=CC(=C)C[OH2+] | O | 191.5 |

OB(O)CCC(Br)CCl

| ion formed | atom | proton affinity (kcal/mol) |
| --- | --- | --- |
| OB([OH2+])CCC(Br)CCl | O | 191.5 |

NCNC(=O)C(N)CF

| ion formed | atom | proton affinity (kcal/mol) |
| --- | --- | --- |
| NC(CF)C(=O)NC[NH3+] | N | 223.5 |
| NCNC(=[OH+])C(N)CF | O | 223.1 |
| NCNC(=O)C([NH3+])CF | N | 219.2 |